A distorted molecule, calculated positions (Å) and forces (kJ/mol/Å, ±0.9). Atoms in the order of the SMILES, hydrogens last

CCCCCc1ccc(C(F)(F)F)cc1:

Energy above the relaxed shape: 175.7 kJ/mol

C1: at (0.532, 3.676, 1.130); force (179.3, 528.8, 594.0)
C2: at (1.539, 2.672, 1.321); force (63.5, -234.3, -124.3)
C3: at (1.183, 1.715, 0.191); force (75.4, -122.4, -15.8)
C4: at (2.117, 0.516, 0.118); force (-7.7, -13.9, -15.5)
C5: at (1.770, -0.455, -1.014); force (4.5, -5.5, 0.3)
C6: at (0.423, -1.099, -0.836); force (0.3, 1.3, -2.2)
C7: at (0.242, -2.095, 0.127); force (2.6, -2.4, 3.9)
C8: at (-0.999, -2.680, 0.326); force (1.2, 0.4, -0.3)
C9: at (-2.084, -2.270, -0.443); force (-2.9, 0.3, -0.4)
C10: at (-3.411, -2.938, -0.250); force (1.4, -2.5, 0.2)
F11: at (-3.670, -3.168, 1.044); force (0.3, 0.1, -0.3)
F12: at (-4.420, -2.209, -0.735); force (-1.2, 1.0, -0.5)
F13: at (-3.461, -4.130, -0.866); force (0.0, 1.0, 0.6)
C14: at (-1.925, -1.285, -1.407); force (1.3, 1.4, -1.1)
C15: at (-0.675, -0.705, -1.596); force (-1.5, -1.4, 2.0)
H16: at (0.885, 4.557, 2.179); force (-94.5, -176.1, -232.3)
H17: at (0.654, 4.438, 0.438); force (-0.3, 58.2, -194.2)
H18: at (-0.419, 3.570, 1.529); force (-184.3, -89.7, -8.9)
H19: at (2.573, 3.004, 1.201); force (-22.3, 25.8, -3.1)
H20: at (1.496, 2.134, 2.271); force (-22.0, 23.6, -2.0)
H21: at (1.209, 2.253, -0.761); force (2.9, 1.4, 1.6)
H22: at (0.153, 1.371, 0.323); force (4.2, 2.2, 2.4)
H23: at (3.143, 0.865, -0.020); force (1.1, 1.0, -0.1)
H24: at (2.095, -0.020, 1.072); force (-0.6, 0.7, -0.8)
H25: at (2.534, -1.233, -1.067); force (-0.2, -1.0, -1.5)
H26: at (1.791, 0.080, -1.966); force (0.5, 0.4, -0.2)
H27: at (1.085, -2.416, 0.726); force (-1.8, 0.7, -1.8)
H28: at (-1.127, -3.450, 1.074); force (0.1, 0.1, 0.5)
H29: at (-2.769, -0.969, -2.002); force (0.2, -0.2, 0.9)
H30: at (-0.554, 0.066, -2.345); force (0.4, 0.7, -1.4)